Enthalpies of homolysis, computed (isolated molecules, 298.15 K, from a machine-learned potential, ±1.9 kJ/mol)

**C=CC1CC(C(=O)OC)CCC1=O**

| bond | radicals formed | enthalpy of homolysis (kJ/mol) |
| --- | --- | --- |
| C-C | vinyl radical, [CH]=C + COC(=O)C1C[CH]C(=O)CC1 | 383 |
| C-C | C=CC1C[CH]CCC1=O + CO[C]=O | 387 |
| C-O | C=CC1CC([C]=O)CCC1=O + methoxy radical, C[O] | 420 |
| C-O | C=CC1CC(C([O])=O)CCC1=O + methyl radical, [CH3] | 367 |
| C-H | [CH]=CC1CC(C(=O)OC)CCC1=O + hydrogen atom, [H] | 465 |
| C-H | C=[C]C1CC(C(=O)OC)CCC1=O + hydrogen atom, [H] | 458 |
| C-H | C=C[C]1CC(C(=O)OC)CCC1=O + hydrogen atom, [H] | 329 |
| C-H | C=CC1[CH]C(C(=O)OC)CCC1=O + hydrogen atom, [H] | 418 |
| C-H | C=CC1C[C](C(=O)OC)CCC1=O + hydrogen atom, [H] | 384 |
| C-H | [CH2]OC(=O)C1CCC(=O)C(C=C)C1 + hydrogen atom, [H] | 417 |
| C-H | C=CC1CC(C(=O)OC)[CH]CC1=O + hydrogen atom, [H] | 418 |
| C-H | C=CC1CC(C(=O)OC)C[CH]C1=O + hydrogen atom, [H] | 384 |

**C=CC=CCC(C)C**

| bond | radicals formed | enthalpy of homolysis (kJ/mol) |
| --- | --- | --- |
| C-C | vinyl radical, [CH]=C + [CH]=CCC(C)C | 486 |
| C-C | [CH]=CC=C + [CH2]C(C)C | 428 |
| C-C | [CH2]C=CC=C + isopropyl radical, C[CH]C | 286 |
| C-C | C=CC=CC[CH]C + methyl radical, [CH3] | 372 |
| C-H | [CH]=CC=CCC(C)C + hydrogen atom, [H] | 470 |
| C-H | C=[C]C=CCC(C)C + hydrogen atom, [H] | 423 |
| C-H | C=C[C]=CCC(C)C + hydrogen atom, [H] | 428 |
| C-H | C=CC=[C]CC(C)C + hydrogen atom, [H] | 455 |
| C-H | C=CC=C[CH]C(C)C + hydrogen atom, [H] | 338 |
| C-H | C=CC=CC[C](C)C + hydrogen atom, [H] | 407 |
| C-H | [CH2]C(C)CC=CC=C + hydrogen atom, [H] | 426 |

**NNCc1ccsc1**

| bond | radicals formed | enthalpy of homolysis (kJ/mol) |
| --- | --- | --- |
| N-N | amino radical, [NH2] + [NH]Cc1ccsc1 | 276 |
| C-N | [NH]N + [CH2]c1ccsc1 | 233 |
| C-C | [CH2]NN + [c]1ccsc1 | 413 |
| N-H | [NH]NCc1ccsc1 + hydrogen atom, [H] | 342 |
| N-H | N[N]Cc1ccsc1 + hydrogen atom, [H] | 333 |
| C-H | NN[CH]c1ccsc1 + hydrogen atom, [H] | 354 |
| C-H | NNCc1[c]csc1 + hydrogen atom, [H] | 483 |
| C-H | NNCc1c[c]sc1 + hydrogen atom, [H] | 491 |
| C-H | NNCc1[c]scc1 + hydrogen atom, [H] | 493 |